**Electron affinities of radicals (calculated, isolated molecules, 298.15 K, machine-learned potential, ±0.02 eV)**

radical: anion | electron affinity (eV)
[S]c1c[nH]c2cc(Br)ccc12: [S-]c1c[nH]c2cc(Br)ccc12 | 2.164
SC1=C[N]c2cc(Br)ccc21: Sc1c[n-]c2cc(Br)ccc12 | 2.797
[NH]c1ccc(-c2cccnc2N)cc1: [NH-]c1ccc(-c2cccnc2N)cc1 | 1.999
[NH]c1ncccc1-c1ccc(N)cc1: [NH-]c1ncccc1-c1ccc(N)cc1 | 2.086